## Calculated conformers (isolated molecules, atoms numbered as in the SMILES, hydrogens last, ±0.4 kJ/mol)

### C#C[C@@H](C=O)CC(C)(C)C

conformer: shape, ΔE (kJ/mol)
1: C2-C3-C4-O5 139°; C2-C3-C6-C7 83°; C3-C6-C7-C8 -178°, 0.00
2: C2-C3-C4-O5 123°; C2-C3-C6-C7 144°; C3-C6-C7-C8 -67°, 1.26
3: C2-C3-C4-O5 5°; C2-C3-C6-C7 86°; C3-C6-C7-C8 -175°, 5.87
4: C2-C3-C4-O5 175°; C2-C3-C6-C7 -52°; C3-C6-C7-C8 -162°, 5.97

### C#C[C@@H](C=O)CC1CCC1

1: C2-C3-C4-O5 138°; C2-C3-C6-C7 64°; C3-C6-C7-C8 171°, 0.00
2: C2-C3-C4-O5 -134°; C2-C3-C6-C7 172°; C3-C6-C7-C8 -67°, 1.22
3: C2-C3-C4-O5 -165°; C2-C3-C6-C7 -58°; C3-C6-C7-C8 -176°, 2.67
4: C2-C3-C4-O5 -123°; C2-C3-C6-C7 175°; C3-C6-C7-C8 74°, 2.76
5: C2-C3-C4-O5 145°; C2-C3-C6-C7 -58°; C3-C6-C7-C8 -179°, 3.69